Relaxed molecules: calculated positions (Å); atoms in the order of the SMILES, hydrogens last

## C#CCCN(C)C(=O)COC(C)=O

26
C#CCCN(C)C(=O)COC(C)=O
C 0.615 3.055 -3.051
C 1.183 2.632 -2.075
C 1.844 2.119 -0.876
C 0.881 1.972 0.303
N -0.201 1.045 0.023
C -1.520 1.584 -0.252
C 0.070 -0.276 0.144
O 1.186 -0.695 0.403
C -1.099 -1.236 -0.073
O -0.684 -2.561 0.189
C -0.498 -2.829 1.503
C 0.133 -4.173 1.683
O -0.813 -2.068 2.379
H 0.130 3.430 -3.918
H 2.654 2.792 -0.591
H 2.283 1.144 -1.083
H 0.438 2.936 0.550
H 1.437 1.608 1.164
H -2.120 0.871 -0.808
H -2.047 1.848 0.667
H -1.412 2.472 -0.871
H -1.938 -0.965 0.563
H -1.409 -1.224 -1.116
H -0.404 -4.921 1.104
H 1.153 -4.125 1.306
H 0.140 -4.434 2.735

Bonds of each atom but hydrogen, with their lengths:
C1: C2 1.206, H14 1.062
C2: C1 1.206, C3 1.462
C3: C2 1.462, C4 1.529, H15 1.091, H16 1.089
C4: C3 1.529, N5 1.452, H17 1.089, H18 1.088
N5: C4 1.452, C6 1.451, C7 1.354
C6: N5 1.451, H19 1.085, H20 1.092, H21 1.088
C7: N5 1.354, O8 1.220, C9 1.528
O8: C7 1.220
C9: C7 1.528, O10 1.413, H22 1.087, H23 1.088
O10: C9 1.413, C11 1.354
C11: O10 1.354, C12 1.496, O13 1.202
C12: C11 1.496, H24 1.088, H25 1.089, H26 1.084
O13: C11 1.202

## FC(F)(F)Cc1cccc(Oc2ccccc2)c1

29
FC(F)(F)Cc1cccc(Oc2ccccc2)c1
F -2.329 2.447 -2.140
C -1.345 1.729 -2.689
F -1.215 2.137 -3.957
F -0.214 2.052 -2.052
C -1.623 0.246 -2.629
C -1.793 -0.252 -1.220
C -3.061 -0.351 -0.653
C -3.203 -0.793 0.657
C -2.088 -1.124 1.415
C -0.825 -1.017 0.845
O 0.239 -1.412 1.617
C 1.431 -0.729 1.508
C 1.488 0.650 1.336
C 2.729 1.276 1.300
C 3.900 0.539 1.445
C 3.825 -0.838 1.628
C 2.592 -1.478 1.657
C -0.672 -0.597 -0.470
H -0.791 -0.248 -3.127
H -2.523 0.073 -3.217
H -3.932 -0.083 -1.234
H -4.188 -0.874 1.094
H -2.176 -1.464 2.436
H 0.578 1.224 1.230
H 2.776 2.347 1.164
H 4.859 1.034 1.419
H 4.729 -1.419 1.744
H 2.512 -2.546 1.797
H 0.317 -0.529 -0.903

Bonds of each atom but hydrogen, with their lengths:
F1: C2 1.336
C2: F1 1.336, F3 1.338, F4 1.338, C5 1.510
F3: C2 1.338
F4: C2 1.338
C5: C2 1.510, C6 1.504, H19 1.088, H20 1.089
C6: C5 1.504, C7 1.393, C18 1.392
C7: C6 1.393, C8 1.390, H21 1.081
C8: C7 1.390, C9 1.388, H22 1.081
C9: C8 1.388, C10 1.390, H23 1.080
C10: C9 1.390, O11 1.373, C18 1.389
O11: C10 1.373, C12 1.378
C12: O11 1.378, C13 1.391, C17 1.390
C13: C12 1.391, C14 1.390, H24 1.081
C14: C13 1.390, C15 1.391, H25 1.081
C15: C14 1.391, C16 1.391, H26 1.080
C16: C15 1.391, C17 1.390, H27 1.081
C17: C12 1.390, C16 1.390, H28 1.080
C18: C6 1.392, C10 1.389, H29 1.082